Conformers (calculated, gas phase, atoms numbered as in the SMILES, hydrogens last, ±0.4 kJ/mol)

O[C@H](c1cncnc1)C1CCCCC1:

conformer: shape | ΔE (kJ/mol)
1: H15-O1-C2-C3 -57°; O1-C2-C3-C4 130°; O1-C2-C9-C10 180°; C2 on C9 equatorial | 0.00
2: H15-O1-C2-C3 -60°; O1-C2-C3-C4 -36°; O1-C2-C9-C10 -173°; C2 on C9 equatorial | 1.33
3: H15-O1-C2-C3 -177°; O1-C2-C3-C4 161°; O1-C2-C9-C10 59°; C2 on C9 equatorial | 3.19
4: H15-O1-C2-C3 59°; O1-C2-C3-C4 -121°; O1-C2-C9-C10 -170°; C2 on C9 equatorial | 20.99
5: H15-O1-C2-C3 -58°; O1-C2-C3-C4 -49°; O1-C2-C9-C10 -61° | 24.26

O[C@H](c1cncnc1)N1CCO[C@H]1F:

1: H15-O1-C2-C3 74°; O1-C2-C3-C4 -176°; O1-C2-N9-C10 -56° | 0.00
2: H15-O1-C2-C3 178°; O1-C2-C3-C4 16°; O1-C2-N9-C10 48°; hydrogen bond O1-H···O12 2.30 Å | 6.60
3: H15-O1-C2-C3 170°; O1-C2-C3-C4 -32°; O1-C2-N9-C10 81° | 9.62

O[C@H](c1cncnc1)N1CCO[C@@H]1F:

1: H15-O1-C2-C3 -180°; O1-C2-C3-C4 16°; O1-C2-N9-C10 51° | 0.00
2: H15-O1-C2-C3 59°; O1-C2-C3-C4 -72°; O1-C2-N9-C10 -60° | 14.61
3: H15-O1-C2-C3 76°; O1-C2-C3-C4 -169°; O1-C2-N9-C10 -53°; hydrogen bond O1-H···O12 2.28 Å | 17.16
4: H15-O1-C2-C3 -166°; O1-C2-C3-C4 -165°; O1-C2-N9-C10 -71° | 17.76
5: H15-O1-C2-C3 169°; O1-C2-C3-C4 -25°; O1-C2-N9-C10 77° | 20.37

O[C@H](c1cncnn1)[C@]12NCC[C@]13C[C@H](S)CC[C@H]3CN2:

1: H22-O1-C2-C3 7°; O1-C2-C3-C4 164°; O1-C2-C9-N10 56°; C14-C15-S16-H34 53°; C12 on C13 axial; C9 on C13 equatorial; S16 on C15 equatorial; C20 on C19 equatorial; hydrogen bond O1-H···N8 1.94 Å | 0.00
2: H22-O1-C2-C3 87°; O1-C2-C3-C4 -25°; O1-C2-C9-N10 44°; C14-C15-S16-H34 -62°; C12 on C13 axial; C9 on C13 equatorial; S16 on C15 equatorial; C20 on C19 equatorial; hydrogen bond O1-H···N10 2.00 Å; hydrogen bond N21-H···N8 2.11 Å | 1.41
3: H22-O1-C2-C3 86°; O1-C2-C3-C4 -24°; O1-C2-C9-N10 44°; C14-C15-S16-H34 177°; C12 on C13 axial; C9 on C13 equatorial; S16 on C15 equatorial; C20 on C19 equatorial; hydrogen bond O1-H···N10 2.01 Å; hydrogen bond N21-H···N8 2.10 Å | 2.94
4: H22-O1-C2-C3 -3°; O1-C2-C3-C4 175°; O1-C2-C9-N10 -175°; C14-C15-S16-H34 -59°; C12 on C13 axial; C9 on C13 equatorial; S16 on C15 equatorial; C20 on C19 equatorial; hydrogen bond O1-H···N8 1.93 Å; hydrogen bond N21-H···O1 2.26 Å | 4.40

O[C@H](c1cncnn1)[C@]12NCC[C@]13C[C@@H](S)CC[C@@H]3CN2:

1: H22-O1-C2-C3 88°; O1-C2-C3-C4 -20°; O1-C2-C9-N10 50°; C14-C15-S16-H34 179°; hydrogen bond O1-H···N10 2.03 Å; hydrogen bond N21-H···N8 2.13 Å | 0.00
2: H22-O1-C2-C3 -5°; O1-C2-C3-C4 178°; O1-C2-C9-N10 -164°; C14-C15-S16-H34 69°; C12 on C13 axial; C9 on C13 equatorial; S16 on C15 axial; C20 on C19 axial; hydrogen bond O1-H···N8 1.92 Å | 3.73
3: H22-O1-C2-C3 17°; O1-C2-C3-C4 162°; O1-C2-C9-N10 65°; C14-C15-S16-H34 -170°; C12 on C13 axial; C9 on C13 equatorial; S16 on C15 axial; C20 on C19 axial; hydrogen bond O1-H···N8 1.98 Å | 14.95
4: H22-O1-C2-C3 160°; O1-C2-C3-C4 -39°; O1-C2-C9-N10 -39°; C14-C15-S16-H34 77°; C12 on C13 axial; C9 on C13 equatorial; S16 on C15 axial; C20 on C19 axial; hydrogen bond O1-H···N10 1.89 Å | 16.62
5: H22-O1-C2-C3 -53°; O1-C2-C3-C4 -101°; O1-C2-C9-N10 52°; C14-C15-S16-H34 -65°; hydrogen bond N10-H···O1 2.18 Å | 16.64

O[C@H](c1cncnn1)[C@]12NCC[C@@]13C[C@H](S)CC[C@H]3CN2:

1: H22-O1-C2-C3 171°; O1-C2-C3-C4 -30°; O1-C2-C9-N10 -59°; C14-C15-S16-H34 -73°; C12 on C13 axial; C9 on C13 equatorial; S16 on C15 axial; C20 on C19 axial; hydrogen bond O1-H···N10 2.00 Å | 0.00
2: H22-O1-C2-C3 171°; O1-C2-C3-C4 -29°; O1-C2-C9-N10 -60°; C14-C15-S16-H34 60°; C12 on C13 axial; C9 on C13 equatorial; S16 on C15 axial; C20 on C19 axial; hydrogen bond O1-H···N10 2.01 Å | 1.62
3: H22-O1-C2-C3 170°; O1-C2-C3-C4 126°; O1-C2-C9-N10 -58°; C14-C15-S16-H34 60°; C12 on C13 axial; C9 on C13 equatorial; S16 on C15 axial; C20 on C19 axial; hydrogen bond O1-H···N10 2.01 Å | 11.10
4: H22-O1-C2-C3 -65°; O1-C2-C3-C4 -37°; O1-C2-C9-N10 59°; C14-C15-S16-H34 168°; C12 on C13 axial; C9 on C13 equatorial; S16 on C15 axial; C20 on C19 axial; hydrogen bond N21-H···N8 2.26 Å | 11.80
5: H22-O1-C2-C3 28°; O1-C2-C3-C4 141°; O1-C2-C9-N10 -58°; C14-C15-S16-H34 57°; C12 on C13 axial; C9 on C13 equatorial; S16 on C15 axial; C20 on C19 axial; hydrogen bond O1-H···N8 2.06 Å | 18.04